Conformers, computed (isolated molecules, atoms numbered as in the SMILES, hydrogens last, ±0.4 kJ/mol):

**FCCCCS**

conformer: shape | ΔE (kJ/mol)
- 1: F1-C2-C3-C4 62°; C2-C3-C4-C5 -179°; C3-C4-C5-S6 -65°; C4-C5-S6-H15 -66° | 0.0
- 2: F1-C2-C3-C4 62°; C2-C3-C4-C5 -176°; C3-C4-C5-S6 -66°; C4-C5-S6-H15 73° | 0.6
- 3: F1-C2-C3-C4 -56°; C2-C3-C4-C5 -57°; C3-C4-C5-S6 -57°; C4-C5-S6-H15 -61° | 0.8
- 4: F1-C2-C3-C4 -73°; C2-C3-C4-C5 62°; C3-C4-C5-S6 61°; C4-C5-S6-H15 -78° | 1.6
- 5: F1-C2-C3-C4 -180°; C2-C3-C4-C5 -180°; C3-C4-C5-S6 178°; C4-C5-S6-H15 64° | 2.7

15
FCCCCS conformer 1, 0.0 kJ/mol
F 2.050 1.655 0.874
C 1.533 1.398 -0.394
C 0.805 0.079 -0.395
C -0.379 0.062 0.559
C -1.111 -1.271 0.581
S -1.915 -1.719 -0.985
H 2.372 1.394 -1.089
H 0.865 2.223 -0.641
H 1.508 -0.713 -0.127
H 0.466 -0.123 -1.413
H -0.027 0.276 1.571
H -1.080 0.857 0.292
H -0.410 -2.086 0.768
H -1.855 -1.297 1.373
H -2.822 -0.736 -0.975

15
FCCCCS conformer 2, 0.6 kJ/mol
F 0.855 2.601 -0.156
C 0.542 1.656 -1.128
C 0.519 0.277 -0.518
C -0.545 0.136 0.559
C -0.527 -1.217 1.252
S -0.965 -2.626 0.192
H 1.296 1.736 -1.910
H -0.432 1.926 -1.538
H 1.506 0.057 -0.104
H 0.336 -0.437 -1.324
H -0.390 0.909 1.314
H -1.532 0.303 0.121
H 0.442 -1.411 1.709
H -1.270 -1.244 2.047
H 0.166 -2.665 -0.519

15
FCCCCS conformer 3, 0.8 kJ/mol
F -1.450 -1.137 -1.640
C -1.225 -1.268 -0.271
C -1.059 0.093 0.357
C 0.039 0.932 -0.286
C 1.418 0.288 -0.303
S 2.058 -0.189 1.328
H -0.333 -1.883 -0.149
H -2.077 -1.798 0.150
H -2.005 0.633 0.291
H -0.843 -0.061 1.416
H -0.237 1.150 -1.320
H 0.101 1.890 0.234
H 2.138 0.947 -0.784
H 1.408 -0.640 -0.875
H 2.066 1.042 1.852

15
FCCCCS conformer 4, 1.6 kJ/mol
F 1.220 1.545 -0.392
C 1.057 1.012 0.888
C 0.605 -0.426 0.811
C -0.841 -0.622 0.372
C -1.182 -0.115 -1.024
S -0.249 -0.906 -2.365
H 0.328 1.638 1.404
H 2.020 1.097 1.389
H 0.732 -0.856 1.807
H 1.280 -0.970 0.148
H -1.077 -1.686 0.421
H -1.500 -0.116 1.084
H -2.224 -0.338 -1.246
H -1.052 0.961 -1.107
H 0.884 -0.220 -2.189

**FCCCCc1ccc(F)cc1**

- 1: F1-C2-C3-C4 -62°; C2-C3-C4-C5 179°; C3-C4-C5-C6 63°; C4-C5-C6-C7 73° | 0.0
- 2: F1-C2-C3-C4 -56°; C2-C3-C4-C5 -61°; C3-C4-C5-C6 -58°; C4-C5-C6-C7 -65° | 1.7
- 3: F1-C2-C3-C4 -180°; C2-C3-C4-C5 180°; C3-C4-C5-C6 180°; C4-C5-C6-C7 -89° | 2.5
- 4: F1-C2-C3-C4 57°; C2-C3-C4-C5 63°; C3-C4-C5-C6 176°; C4-C5-C6-C7 -95° | 3.0
- 5: F1-C2-C3-C4 -173°; C2-C3-C4-C5 -64°; C3-C4-C5-C6 -60°; C4-C5-C6-C7 -70° | 5.0

**Fc1ccc(CCCc2cccs2)cc1**

- 1: C4-C5-C6-C7 68°; C5-C6-C7-C8 59°; C6-C7-C8-C9 60°; C7-C8-C9-C10 -123° | 0.0
- 2: C4-C5-C6-C7 89°; C5-C6-C7-C8 177°; C6-C7-C8-C9 -61°; C7-C8-C9-C10 119° | 2.9
- 3: C4-C5-C6-C7 -111°; C5-C6-C7-C8 64°; C6-C7-C8-C9 64°; C7-C8-C9-C10 54° | 3.0
- 4: C4-C5-C6-C7 -107°; C5-C6-C7-C8 63°; C6-C7-C8-C9 -177°; C7-C8-C9-C10 106° | 4.7
- 5: C4-C5-C6-C7 -105°; C5-C6-C7-C8 65°; C6-C7-C8-C9 -178°; C7-C8-C9-C10 -98° | 5.3

**N#CCCCC(F)(F)F**

- 1: C2-C3-C4-C5 -61°; C3-C4-C5-C6 -178°; C4-C5-C6-F7 60° | 0.0
- 2: C2-C3-C4-C5 -56°; C3-C4-C5-C6 -69°; C4-C5-C6-F7 -174° | 1.2
- 3: C2-C3-C4-C5 -180°; C3-C4-C5-C6 180°; C4-C5-C6-F7 179° | 2.8
- 4: C2-C3-C4-C5 173°; C3-C4-C5-C6 66°; C4-C5-C6-F7 51° | 4.2
- 5: C2-C3-C4-C5 -89°; C3-C4-C5-C6 65°; C4-C5-C6-F7 51° | 14.4

15
N#CCCCC(F)(F)F conformer 1, 0.0 kJ/mol
N 2.472 -1.229 1.768
C 2.178 -0.498 0.922
C 1.755 0.417 -0.138
C 0.260 0.730 -0.058
C -0.589 -0.524 -0.205
C -2.061 -0.222 -0.164
F -2.423 0.618 -1.145
F -2.421 0.348 0.992
F -2.790 -1.332 -0.306
H 2.338 1.333 -0.055
H 1.999 -0.039 -1.098
H 0.017 1.437 -0.850
H 0.041 1.215 0.892
H -0.383 -1.232 0.598
H -0.392 -1.023 -1.153

15
N#CCCCC(F)(F)F conformer 2, 1.2 kJ/mol
N 2.766 -0.663 1.269
C 1.854 0.044 1.198
C 0.665 0.890 1.092
C -0.597 0.054 0.847
C -0.543 -0.848 -0.380
C -0.559 -0.109 -1.690
F -0.649 -0.953 -2.721
F 0.550 0.623 -1.876
F -1.598 0.735 -1.775
H 0.559 1.450 2.020
H 0.827 1.607 0.290
H -1.448 0.730 0.772
H -0.766 -0.580 1.717
H -1.411 -1.506 -0.391
H 0.349 -1.474 -0.371

15
N#CCCCC(F)(F)F conformer 3, 2.8 kJ/mol
N 0.654 0.191 3.839
C 0.854 0.001 2.717
C 1.076 -0.230 1.290
C -0.165 0.112 0.465
C 0.091 -0.141 -1.012
C -1.108 0.177 -1.862
F -0.857 -0.039 -3.157
F -2.165 -0.574 -1.530
F -1.480 1.458 -1.737
H 1.927 0.372 0.974
H 1.350 -1.277 1.153
H -1.004 -0.491 0.808
H -0.430 1.156 0.624
H 0.914 0.472 -1.379
H 0.343 -1.186 -1.195

15
N#CCCCC(F)(F)F conformer 4, 4.2 kJ/mol
N -2.231 -2.445 1.892
C -1.729 -1.766 1.104
C -1.061 -0.908 0.125
C 0.312 -0.461 0.636
C 1.142 0.287 -0.400
C 0.581 1.624 -0.805
F 0.296 2.388 0.256
F 1.449 2.300 -1.563
F -0.551 1.506 -1.517
H -0.960 -1.467 -0.806
H -1.705 -0.055 -0.080
H 0.874 -1.342 0.942
H 0.185 0.156 1.525
H 2.136 0.481 0.000
H 1.261 -0.299 -1.311

**N#CCCCCC1CC1**

- 1: C2-C3-C4-C5 -63°; C3-C4-C5-C6 179°; C4-C5-C6-C7 180°; C5-C6-C7-C8 152° | 0.0
- 2: C2-C3-C4-C5 -55°; C3-C4-C5-C6 -59°; C4-C5-C6-C7 -178°; C5-C6-C7-C8 -83° | 0.6
- 3: C2-C3-C4-C5 179°; C3-C4-C5-C6 -180°; C4-C5-C6-C7 -180°; C5-C6-C7-C8 154° | 0.8
- 4: C2-C3-C4-C5 62°; C3-C4-C5-C6 -180°; C4-C5-C6-C7 -62°; C5-C6-C7-C8 162° | 1.3
- 5: C2-C3-C4-C5 -57°; C3-C4-C5-C6 -61°; C4-C5-C6-C7 -175°; C5-C6-C7-C8 153° | 1.4

**N#CCCCCCN**

- 1: C2-C3-C4-C5 -63°; C3-C4-C5-C6 176°; C4-C5-C6-C7 57°; C5-C6-C7-N8 54°; C6-C7-N8-H19 -180° | 0.0
- 2: C2-C3-C4-C5 -62°; C3-C4-C5-C6 -179°; C4-C5-C6-C7 -178°; C5-C6-C7-N8 -63°; C6-C7-N8-H19 -170° | 0.2
- 3: C2-C3-C4-C5 -63°; C3-C4-C5-C6 -180°; C4-C5-C6-C7 180°; C5-C6-C7-N8 179°; C6-C7-N8-H19 -177° | 0.9
- 4: C2-C3-C4-C5 -63°; C3-C4-C5-C6 180°; C4-C5-C6-C7 179°; C5-C6-C7-N8 -180°; C6-C7-N8-H19 58° | 1.0
- 5: C2-C3-C4-C5 -179°; C3-C4-C5-C6 -180°; C4-C5-C6-C7 -179°; C5-C6-C7-N8 -178°; C6-C7-N8-H19 -65° | 1.9